## Electron affinities of radicals (computed, isolated molecules, 298.15 K, ±2 kJ/mol)

radical	anion	electron affinity (kJ/mol)
O=C[C]1CCC(C(=O)O)CC1	O=C[C-]1CCC(C(=O)O)CC1	175
O=CC1CC[C](C(=O)O)CC1	O=CC1CC[C-](C(=O)O)CC1	178
[O]C(=O)C1CCC(C=O)CC1	O=CC1CCC(C(=O)[O-])CC1	347